Enthalpies of isomers, calculated (isolated molecules, 298.15 K, machine-learned potential, ±0.009 eV)

**C7H15OPSi**

isomer: relative enthalpy (eV)
C=CO[C@@H]([SiH3])/C=C\P(C)C: 0.011
C=CO[C@@H]([SiH3])/C=C/P(C)C: 0.000

**C7H10N2O**

N#CCC(=O)/C=C/CCN: 0.000
N#CCC(=O)/C=C\CCN: 0.101

**C11H13ClF3N3OS**

CN1C[C@@H](C(F)(F)F)[C@@](Cl)(OCc2cncnc2)[C@@H]1S: 0.053
CN1C[C@@H](C(F)(F)F)[C@](Cl)(OCc2cncnc2)[C@@H]1S: 0.012
CN1C[C@@H](C(F)(F)F)[C@@](Cl)(OCc2cncnc2)[C@H]1S: 0.000
CN1C[C@@H](C(F)(F)F)[C@](Cl)(OCc2cncnc2)[C@H]1S: 0.109